Distorted molecules: calculated forces (eV/Å, ±0.009) and positions (Å); atoms in the order of the SMILES, hydrogens last

# N#CCC1CCC1

Energy above the relaxed shape: 0.25 eV

atom Fx Fy Fz x y z
N1 0.01 -0.04 -0.01 1.15 -2.78 0.71
C2 -0.14 0.36 0.03 0.80 -2.10 -0.15
C3 -0.28 0.65 -0.39 0.34 -1.20 -1.21
C4 1.81 -3.35 4.67 -0.15 0.19 -0.73
C5 -0.40 0.33 -0.67 0.81 0.95 0.25
C6 0.04 -0.12 -0.06 -0.43 1.40 1.05
C7 -0.02 0.45 -0.66 -1.18 0.18 0.46
H8 0.03 -0.10 -0.03 1.16 -1.06 -1.92
H9 0.03 -0.10 -0.04 -0.47 -1.70 -1.75
H10 -1.06 1.99 -2.73 -0.45 0.76 -1.50
H11 -0.11 -0.15 -0.19 1.44 0.29 0.85
H12 0.05 0.08 0.13 1.44 1.72 -0.21
H13 0.00 0.00 0.00 -0.84 2.33 0.66
H14 0.00 0.00 0.04 -0.34 1.47 2.13
H15 -0.10 0.03 0.13 -2.22 0.30 0.18
H16 0.14 -0.04 -0.23 -1.08 -0.69 1.12

# COCS

Energy above the relaxed shape: 0.15 eV

atom Fx Fy Fz x y z
C1 0.43 -0.41 -2.13 0.39 -1.34 0.16
O2 0.17 -0.15 -0.07 -0.74 -0.48 0.18
C3 0.01 0.06 0.00 -0.51 0.72 -0.48
S4 0.01 -0.01 -0.02 0.62 1.87 0.36
H5 -0.61 0.56 2.40 0.69 -1.61 -0.97
H6 0.03 0.00 -0.11 1.24 -0.88 0.66
H7 0.00 -0.03 -0.10 0.10 -2.24 0.69
H8 0.00 -0.02 0.00 -0.07 0.56 -1.47
H9 -0.01 0.00 0.01 -1.48 1.20 -0.60
H10 -0.01 0.00 0.01 -0.21 2.17 1.36

# CC#C/N=C/C=C\[N+](=O)[O-]

Energy above the relaxed shape: 0.19 eV

atom Fx Fy Fz x y z
C1 -1.07 -1.42 -1.20 4.00 0.88 -0.95
C2 1.16 0.43 -0.24 2.74 0.24 -0.55
C3 -1.70 -1.08 0.67 1.70 -0.27 -0.24
N4 1.30 0.59 -0.53 0.59 -0.99 0.16
C5 -0.41 0.38 0.22 -0.53 -0.38 0.18
C6 0.35 0.58 -0.18 -1.67 -1.17 0.64
C7 -0.35 0.79 -0.77 -2.94 -0.83 0.82
N8 -2.18 -1.50 1.50 -3.48 0.50 0.50
O9 0.87 1.32 -0.69 -2.76 1.37 0.15
O10 1.33 -0.03 -0.45 -4.72 0.60 0.71
H11 -0.20 0.31 0.35 4.35 0.43 -1.90
H12 0.08 1.14 -0.15 3.82 1.91 -1.11
H13 0.79 -0.06 0.98 4.76 0.72 -0.24
H14 0.01 -0.52 0.04 -0.64 0.69 -0.07
H15 0.27 -0.67 0.15 -1.44 -2.18 0.87
H16 -0.25 -0.26 0.29 -3.72 -1.50 1.09

# CC[C@H](O)[C@H](O)CCC(=O)O

Energy above the relaxed shape: 0.18 eV

atom Fx Fy Fz x y z
C1 0.02 -0.02 -0.03 -0.17 -2.16 2.96
C2 0.00 -0.01 0.00 0.30 -1.34 1.77
C3 0.03 -0.02 0.01 -0.79 -0.44 1.23
O4 -0.01 0.02 -0.01 -1.82 -1.27 0.70
C5 -0.02 -0.01 0.01 -0.33 0.56 0.17
O6 -0.01 0.00 0.01 -1.49 1.35 -0.08
C7 -0.01 -0.04 0.01 0.20 -0.10 -1.10
C8 0.09 0.00 -0.02 1.19 0.73 -1.90
C9 -0.04 0.20 -0.12 0.64 1.95 -2.58
O10 -0.07 -0.02 0.05 -0.48 2.40 -2.44
O11 -1.33 2.64 -1.34 1.54 2.53 -3.38
H12 -0.01 0.01 0.00 -1.01 -2.79 2.67
H13 -0.01 0.01 0.02 -0.51 -1.51 3.77
H14 0.00 0.01 0.00 0.62 -2.79 3.34
H15 -0.01 -0.01 0.00 1.15 -0.71 2.07
H16 0.00 0.01 0.01 0.65 -2.00 0.98
H17 -0.01 0.00 0.00 -1.19 0.16 2.05
H18 0.01 -0.01 0.01 -2.46 -0.67 0.32
H19 0.01 0.01 0.01 0.46 1.17 0.62
H20 0.00 0.01 -0.02 -1.35 1.83 -0.91
H21 0.00 0.00 0.00 -0.65 -0.38 -1.73
H22 0.00 0.02 -0.01 0.71 -1.03 -0.84
H23 -0.01 0.00 0.02 1.66 0.13 -2.68
H24 -0.02 -0.01 -0.01 2.01 1.07 -1.26
H25 1.40 -2.81 1.42 1.07 3.38 -3.80

# COCCSSCF

Energy above the relaxed shape: 0.77 eV

atom Fx Fy Fz x y z
C1 -0.07 0.44 -1.37 -0.59 -0.90 -2.04
O2 0.19 0.08 1.25 -0.98 -0.82 -0.72
C3 -0.28 -0.42 -5.78 -1.05 0.53 -0.21
C4 -0.77 0.75 6.31 -1.43 0.51 1.12
S5 0.26 0.15 -0.59 -0.24 -0.30 2.32
S6 -1.37 0.52 1.40 1.49 0.80 2.08
C7 1.66 0.22 0.35 2.40 -0.03 0.88
F8 -0.21 0.00 -1.19 2.13 0.41 -0.37
H9 -1.34 -0.46 -0.37 0.45 -0.46 -2.15
H10 1.57 -0.67 0.84 -1.39 -0.37 -2.72
H11 0.08 1.10 0.29 -0.58 -1.99 -2.33
H12 -0.09 -0.43 0.30 -0.14 1.11 -0.43
H13 0.56 0.13 0.61 -1.86 0.99 -0.84
H14 0.60 0.39 -0.80 -2.37 -0.02 1.43
H15 -0.32 -0.83 -0.84 -1.46 1.54 1.58
H16 -0.46 -0.49 -0.26 3.45 0.27 1.12
H17 -0.01 -0.47 -0.16 2.26 -1.09 0.96

# CC#C/C=C/C=C\Br

Energy above the relaxed shape: 7.88 eV

atom Fx Fy Fz x y z
C1 -7.57 -3.98 6.10 -1.15 -3.31 1.21
C2 11.51 19.65 -7.01 -0.73 -2.30 0.63
C3 -13.97 -20.74 5.56 0.09 -1.10 0.35
C4 8.84 14.47 -4.93 0.78 -0.18 0.14
C5 5.63 -1.45 0.40 0.28 1.12 -0.32
C6 -14.61 -1.23 -0.43 1.15 2.23 -0.77
C7 4.61 0.72 -2.48 0.49 3.44 -0.96
Br8 -1.98 0.22 -0.13 -1.24 3.72 -1.31
H9 -2.58 -3.87 -4.09 -1.43 -3.79 0.42
H10 3.40 -2.84 3.11 -0.62 -3.98 1.69
H11 0.83 -0.63 -0.14 -2.11 -3.06 1.76
H12 -0.80 -0.46 0.50 1.90 -0.19 0.02
H13 -3.41 0.62 -0.31 -0.72 1.18 -0.37
H14 11.61 0.56 2.35 2.00 2.34 -0.54
H15 -1.51 -1.04 1.50 1.19 4.23 -1.47

# Nc1ccc([C@H](CCO)c2ccccc2)cc1

Energy above the relaxed shape: 0.38 eV

atom Fx Fy Fz x y z
N1 0.17 0.03 -0.22 -3.14 -4.09 -0.37
C2 -1.21 0.23 2.05 -2.14 -3.14 -0.15
C3 -0.09 -3.72 -5.57 -1.16 -2.83 -1.02
C4 1.25 1.86 1.11 -0.21 -1.90 -0.91
C5 0.27 0.34 0.12 -0.20 -1.12 0.26
C6 -0.02 0.02 0.08 0.85 -0.03 0.40
C7 0.03 0.01 -0.01 1.03 0.44 1.84
C8 0.00 -0.03 0.00 2.16 1.43 2.00
O9 -0.03 -0.01 0.00 3.37 0.80 1.56
C10 0.01 -0.03 -0.01 0.54 1.14 -0.52
C11 -0.01 0.01 0.00 -0.72 1.74 -0.51
C12 0.00 0.00 0.00 -0.99 2.83 -1.33
C13 0.00 -0.01 0.00 0.00 3.34 -2.17
C14 0.02 0.01 -0.01 1.25 2.74 -2.18
C15 -0.01 0.00 0.01 1.52 1.65 -1.36
C16 -0.01 0.00 0.03 -1.18 -1.38 1.21
C17 -0.23 0.03 0.36 -2.14 -2.37 1.01
H18 0.01 0.00 -0.03 -2.85 -4.83 -1.00
H19 0.04 0.04 0.00 -3.53 -4.48 0.47
H20 -0.05 1.30 2.08 -1.15 -3.47 -2.02
H21 -0.14 -0.15 -0.05 0.53 -1.72 -1.67
H22 -0.01 0.00 0.00 1.80 -0.45 0.08
H23 -0.01 0.00 0.00 0.12 0.92 2.20
H24 0.00 0.00 0.00 1.22 -0.42 2.48
H25 0.00 0.00 0.01 2.25 1.73 3.05
H26 0.00 0.02 -0.01 1.97 2.32 1.40
H27 0.02 0.01 0.01 4.08 1.44 1.62
H28 0.00 0.00 0.00 -1.50 1.33 0.12
H29 0.00 0.00 0.00 -1.97 3.28 -1.32
H30 0.00 0.01 0.00 -0.21 4.18 -2.81
H31 0.00 0.00 0.00 2.03 3.13 -2.83
H32 0.00 0.00 0.00 2.50 1.20 -1.36
H33 0.00 -0.01 -0.01 -1.21 -0.81 2.13
H34 -0.01 0.03 0.07 -2.89 -2.54 1.77

# C=CCC/C(O)=C/C(=C)C

Energy above the relaxed shape: 0.17 eV

atom Fx Fy Fz x y z
C1 0.21 0.30 2.51 -1.24 2.92 -0.14
C2 0.01 0.02 0.16 -1.90 1.87 -0.63
C3 0.02 -0.03 0.04 -2.55 0.81 0.20
C4 0.00 0.04 -0.02 -1.92 -0.57 -0.03
C5 -0.02 0.00 0.02 -0.48 -0.60 0.36
O6 -0.03 0.00 0.00 -0.32 -0.32 1.69
C7 -0.01 -0.01 -0.02 0.53 -0.89 -0.47
C8 0.03 0.01 0.01 1.94 -0.97 -0.10
C9 0.01 -0.01 -0.02 2.54 -0.07 0.71
C10 0.02 0.00 -0.01 2.71 -2.12 -0.68
H11 -0.25 -0.37 -2.73 -1.14 3.07 1.04
H12 0.02 0.04 0.08 -0.78 3.65 -0.78
H13 0.02 0.02 -0.02 -1.97 1.75 -1.71
H14 -0.02 0.00 -0.01 -3.61 0.75 -0.04
H15 0.00 0.00 -0.02 -2.47 1.08 1.26
H16 0.00 -0.01 -0.01 -2.01 -0.85 -1.08
H17 -0.01 -0.01 0.01 -2.47 -1.31 0.57
H18 0.03 -0.01 0.01 0.62 -0.41 1.90
H19 0.00 0.00 0.00 0.26 -1.16 -1.49
H20 0.00 0.00 0.00 3.58 -0.19 0.99
H21 -0.01 0.01 0.00 2.03 0.81 1.07
H22 0.00 -0.01 0.01 2.67 -2.08 -1.77
H23 -0.01 0.00 0.00 3.75 -2.11 -0.37
H24 0.00 0.00 0.00 2.26 -3.07 -0.38